Calculated conformers (gas phase, atoms numbered as in the SMILES, hydrogens last, ±0.1 kcal/mol):

**C1C[C@H]2CSCC[C@@H]2OCS1**

conformer: shape | energy above the lowest (kcal/mol)
1: C2 on C3 equatorial; O9 on C8 equatorial | 0.00
2: C2 on C3 equatorial; O9 on C8 equatorial | 1.46
3: C2 on C3 equatorial; O9 on C8 equatorial | 2.48
4: differs in other angles | 6.27

**NNc1cn[nH]n1**

1: H8-N1-N2-C3 -86°; N1-N2-C3-C4 -166° | 0.00
2: H8-N1-N2-C3 -32°; N1-N2-C3-C4 -31° | 0.82
3: H8-N1-N2-C3 91°; N1-N2-C3-C4 31° | 0.98

**ClC/C=C/[C@H]1C[C@@H]1c1ccc(Cl)cc1**

1: Cl1-C2-C3-C4 -116°; C3-C4-C5-C6 147°; C6-C7-C8-C9 -142° | 0.00
2: Cl1-C2-C3-C4 -115°; C3-C4-C5-C6 147°; C6-C7-C8-C9 -126° | 0.12
3: Cl1-C2-C3-C4 115°; C3-C4-C5-C6 17°; C6-C7-C8-C9 48° | 1.19
4: Cl1-C2-C3-C4 -117°; C3-C4-C5-C6 -35°; C6-C7-C8-C9 -129° | 1.72